Calculated enthalpies of isomers (isolated molecules, 298.15 K)

C16H11N7S (±4 kJ/mol)

isomer,relative enthalpy (kJ/mol)
Cc1cc2ncc3ccncc3c2c(/N=N/c2ccc(S)nn2)n1,0
C(#Cn1ncc(NCc2ncsn2)n1)c1ccc2cnccc2c1,77

C11H9N7 (±1.2 kJ/mol)

isomer,relative enthalpy (kJ/mol)
C=Cc1n[nH]c(/C=C/c2ccnc3[nH]nnc23)n1,0
C=Cc1n[nH]c(/C=C\c2ccnc3[nH]nnc23)n1,20

C6H9BO3 (±0.8 kJ/mol)

isomer,relative enthalpy (kJ/mol)
CC#CCO/C=C\B(O)O,0
CC#CCO/C=C/B(O)O,2

C7H12O4S (±2 kJ/mol)

isomer,relative enthalpy (kJ/mol)
CC[C@@H]1C[C@@H](S(C)(=O)=O)C(=O)O1,0
CS(=O)(=O)[C@@H]1CCC(=O)[C@H](O)C1,29
CC(=O)O[C@@H](CC=O)C[S@@](C)=O,79
C=CCCOC(=O)CS(C)(=O)=O,86
CS(=O)(=O)[C@@H]1C[C@H]2COC[C@H]2O1,103
C[S@@](=O)C(=O)CCC(=O)CCO,107
CS(=O)(=O)C/C=C/C(=O)CCO,111
C[S@@](=O)COC(=O)OCC1CC1,171

C15H9N7O (±1.4 kJ/mol)

isomer,relative enthalpy (kJ/mol)
C(#Cn1cnnc1/C=C/c1coc2cccnc12)n1ccnn1,0
C(#Cn1cnnc1/C=C\c1coc2cccnc12)n1ccnn1,9

C6H13BrN2O (±1.9 kJ/mol)

isomer,relative enthalpy (kJ/mol)
CC(C)CNC(=O)NCBr,0
CC(C)CNC(=O)[C@@H](N)Br,12
CC(C)[C@@H](N)C(=O)NCBr,21
CC(=O)NC[C@@H](Br)N(C)C,48
CC(=O)N[C@@H](Br)CN(C)C,75
CN(C)[C@@H]1CN(Br)CCO1,249
CN(C)N1CCO[C@@H](Br)C1,256